Calculated reaction energies (isolated molecules, 298.15 K, from a machine-learned potential, ±0.6 kcal/mol)

reaction,reaction enthalpy (kcal/mol)
O=C(O)C(Br)(CBr)C1CO1 = C=C(C(=O)O)C1CO1 + bromine (BrBr),20.0
O=C(O)C(CCl)C1CO1 = C=C(C(=O)O)C1CO1 + hydrogen chloride (Cl),11.6
CC(Cl)(C(=O)O)C1CO1 = C=C(C(=O)O)C1CO1 + hydrogen chloride (Cl),10.9
C=C(C(=O)OC)C1CO1 + water (O) = C=C(C(=O)O)C1CO1 + methanol (CO),4.9
NC(Cl)c1cncc(S)c1 + hydrogen chloride (Cl) = NCc1cncc(S)c1 + chlorine (ClCl),33.2
NCc1cnc([N+](=O)[O-])c(S)c1 + water (O) = NCc1cncc(S)c1 + nitric acid (O[N+](=O)[O-]),27.0
NCc1cncc(S)c1Cl + hydrogen chloride (Cl) = NCc1cncc(S)c1 + chlorine (ClCl),29.4
methylamine (CN) + Cc1cncc(S)c1 = NCc1cncc(S)c1 + methane (C),-4.1
CC(O)(C#N)CC1CCN=N1 = CC(=O)CC1CCN=N1 + hydrogen cyanide (C#N),13.1
CC(=O)C(Cl)C1CCN=N1 + hydrogen chloride (Cl) = CC(=O)CC1CCN=N1 + chlorine (ClCl),27.3
COC(C)(O)CC1CCN=N1 = CC(=O)CC1CCN=N1 + methanol (CO),11.1
CC(O)CC1CCN=N1 = CC(=O)CC1CCN=N1 + hydrogen ([H][H]),14.0